# Reaction energies (calculated, gas phase, 298.15 K, ±0.5 to 1.2 kcal/mol)

reaction: type, reaction enthalpy (kcal/mol)
CSCCC(C)C(=O)O + ClCl ⇌ CC(CCSCCl)C(=O)O + Cl: chlorination of a saturated carbon, -27.5
CSCCC(C)C(=O)O + CO ⇌ COC(=O)C(C)CCSC + O: esterification with methanol, -5.4
CSCCC(C)C(=O)O ⇌ CCCCSC + O=C=O: loss of carbon dioxide, -4.7
CSCCC(C)C(=O)O + C ⇌ CSCCC(C)C + O=CO: exchange of groups with methane, 10.3
C=CC=C(C=O)CO + [H][H] ⇌ C=CCC(C=O)CO: hydrogenation of the C=C bond, -21.3
C=CC=C(C=O)CO + NO ⇌ C=CC=C(C=NO)CO + O: oxime formation, -12.8
C=CC=C(C=O)CO + O ⇌ C=CC=C(CO)C(O)O: hydration of the carbonyl group, -2.4
C=CC=C(C=O)CO ⇌ C=CC=C(C=O)C=O + [H][H]: loss of hydrogen from the alcohol, 18.6
COCCC(N=O)[Si](C)(C)C + ClCl ⇌ COC(Cl)CC(N=O)[Si](C)(C)C + Cl: chlorination of a saturated carbon, -35.0
COCCC(N=O)[Si](C)(C)C + C ⇌ CCC(N=O)[Si](C)(C)C + COC: exchange of groups with methane, 6.4
COCCC(N=O)[Si](C)(C)C + C ⇌ CCCOC + C[Si](C)(C)CN=O: exchange of groups with methane, 4.3
COCCC(N=O)[Si](C)(C)C + ClCl ⇌ C[Si](C)(C)C(CCOCCl)N=O + Cl: chlorination of a saturated carbon, -32.2
COC1C=C1c1ccc(C)cc1 + ClCl ⇌ COC1C=C1c1ccc(C)c(Cl)c1 + Cl: chlorination of the aromatic ring, -30.0
COC1C=C1c1ccc(C)cc1 + Br ⇌ COC1CC1(Br)c1ccc(C)cc1: addition of hydrogen bromide to the C=C bond, -30.5
COC1C=C1c1ccc(C)cc1 + O[N+](=O)[O-] ⇌ COC1C=C1c1ccc(C)c([N+](=O)[O-])c1 + O: nitration of the aromatic ring with nitric acid, -28.2
COC1C=C1c1ccc(C)cc1 + ClCl ⇌ COC1(Cl)C=C1c1ccc(C)cc1 + Cl: chlorination of a saturated carbon, -33.7
FC(F)(F)ON=Cc1ccnc(CCn2cncn2)c1 + [H][H] ⇌ FC(F)(F)ONCc1ccnc(CCn2cncn2)c1: hydrogenation of the C=N bond, -17.9
FC(F)(F)ON=Cc1ccnc(CCn2cncn2)c1 + ClCl ⇌ FC(F)(F)ON=Cc1ccnc(CC(Cl)n2cncn2)c1 + Cl: chlorination of a saturated carbon, -27.2
FC(F)(F)ON=Cc1ccnc(CCn2cncn2)c1 + O[N+](=O)[O-] ⇌ O=[N+]([O-])c1ncnn1CCc1cc(C=NOC(F)(F)F)ccn1 + O: nitration of the aromatic ring with nitric acid, -21.1
COC(=O)c1cocc1C=O + C ⇌ COC=O + Cc1cocc1C=O: exchange of groups with methane, 7.1
COC(=O)c1cocc1C=O + NO ⇌ COC(=O)c1cocc1C=NO + O: oxime formation, -14.9
COC(=O)c1cocc1C=O + C ⇌ C=O + COC(=O)c1cocc1C: exchange of groups with methane, 9.5
COC(=O)c1cocc1C=O + ClCl ⇌ COC(=O)c1coc(Cl)c1C=O + Cl: chlorination of the aromatic ring, -24.9